## Computed conformers of C=C[C@H](C#N)O/C=C/OC (gas phase, atoms numbered as in the SMILES, hydrogens last, machine-learned potential, ±0.1 kcal/mol)

{"conformer": "1", "shape": "C1-C2-C3-C4 -116°; C2-C3-O6-C7 -178°; C3-O6-C7-C8 124°; C7-C8-O9-C10 2°", "energy_above_the_lowest_kcal_per_mol": 0.00}
{"conformer": "2", "shape": "C1-C2-C3-C4 -2°; C2-C3-O6-C7 -164°; C3-O6-C7-C8 -6°; C7-C8-O9-C10 0°", "energy_above_the_lowest_kcal_per_mol": 0.40}
{"conformer": "3", "shape": "C1-C2-C3-C4 -2°; C2-C3-O6-C7 65°; C3-O6-C7-C8 176°; C7-C8-O9-C10 2°", "energy_above_the_lowest_kcal_per_mol": 0.59}
{"conformer": "4", "shape": "C1-C2-C3-C4 -3°; C2-C3-O6-C7 -167°; C3-O6-C7-C8 -2°; C7-C8-O9-C10 136°", "energy_above_the_lowest_kcal_per_mol": 0.98}